## Calculated proton affinities (gas phase, 298.15 K, ±2 kJ/mol)

### Oc1cc(C2CC2)[nH]n1

ion formed: atom | proton affinity (kJ/mol)
- Oc1cc(C2CC2)[nH][nH+]1: N | 924.8
- [OH2+]c1cc(C2CC2)[nH]n1: O | 749.7

### NC(=O)c1nc(CO)co1

- NC(=O)c1[nH+]c(CO)co1: N | 899.3
- NC(=[OH+])c1nc(CO)co1: O | 872.1

### NCC#CC[N+](=O)[O-]

- [NH3+]CC#CC[N+](=O)[O-]: N | 888.9

### CCc1cccc(C(=O)OCc2ccccc2)c1

- CCc1cccc(C(=[OH+])OCc2ccccc2)c1: O | 878.9
- CCc1cccc(C(=O)[OH+]Cc2ccccc2)c1: O | 792.8

### N#CCC1CCN=N1

- [NH+]#CCC1CCN=N1: N | 797.4

### CP(C)(=O)c1ccc(C(=O)O)cc1

- CP(C)(=[OH+])c1ccc(C(=O)O)cc1: O | 919.3
- CP(C)(=O)c1ccc(C(O)=[OH+])cc1: O | 817.5

### CC(C)C1CCCC(O)O1

- CC(C)C1CCCC(O)[OH+]1: O | 855.5

### CCCc1cccc(C(=O)O)c1

- CCCc1cccc(C(O)=[OH+])c1: O | 836.2

### C=CC1CC(O)C(=O)O1

- C=CC1CC(O)C(=[OH+])O1: O | 838.5
- C=CC1CC([OH2+])C(=O)O1: O | 763.3
- C=CC1CC(O)C(=O)[OH+]1: O | 761.1